## Bond lengths and angles, calculated (isolated molecules, atoms numbered as in the SMILES, hydrogens last)

### CC(=O)C/C(O)=C\C(F)(F)F

| bond | length (Å) |
| --- | --- |
| C1-C2 | 1.496 |
| C2=O3 | 1.216 |
| C2-C4 | 1.520 |
| C4-C5 | 1.504 |
| C5-O6 | 1.347 |
| C5=C7 | 1.338 |
| C7-C8 | 1.483 |
| C8-F9 | 1.347 |
| C8-F10 | 1.351 |
| C8-F11 | 1.335 |

| angle | value (degrees) |
| --- | --- |
| C1-C2-O3 | 122.4 |
| C1-C2-C4 | 117.2 |
| O3-C2-C4 | 120.4 |
| C2-C4-C5 | 112.3 |
| C4-C5-O6 | 116.1 |
| C4-C5-C7 | 124.7 |
| O6-C5-C7 | 119.2 |
| C5-C7-C8 | 123.6 |
| C7-C8-F9 | 113.5 |
| C7-C8-F10 | 113.3 |
| C7-C8-F11 | 110.6 |
| F9-C8-F10 | 105.3 |
| F9-C8-F11 | 106.9 |
| F10-C8-F11 | 106.7 |

### CC(=O)C/C(O)=C\CC(=O)O

| bond | length (Å) |
| --- | --- |
| C1-C2 | 1.496 |
| C2=O3 | 1.217 |
| C2-C4 | 1.522 |
| C4-C5 | 1.503 |
| C5-O6 | 1.359 |
| C5=C7 | 1.338 |
| C7-C8 | 1.507 |
| C8-C9 | 1.506 |
| C9=O10 | 1.207 |
| C9-O11 | 1.344 |

| angle | value (degrees) |
| --- | --- |
| C1-C2-O3 | 122.6 |
| C1-C2-C4 | 117.3 |
| O3-C2-C4 | 120.0 |
| C2-C4-C5 | 111.1 |
| C4-C5-O6 | 115.3 |
| C4-C5-C7 | 125.1 |
| O6-C5-C7 | 119.6 |
| C5-C7-C8 | 124.5 |
| C7-C8-C9 | 109.6 |
| C8-C9-O10 | 125.0 |
| C8-C9-O11 | 112.4 |
| O10-C9-O11 | 122.5 |

### CC(=O)C/C(O)=C/CCO

| bond | length (Å) |
| --- | --- |
| C1-C2 | 1.504 |
| C2=O3 | 1.210 |
| C2-C4 | 1.524 |
| C4-C5 | 1.494 |
| C5-O6 | 1.360 |
| C5=C7 | 1.340 |
| C7-C8 | 1.504 |
| C8-C9 | 1.517 |
| C9-O10 | 1.431 |

| angle | value (degrees) |
| --- | --- |
| C1-C2-O3 | 122.2 |
| C1-C2-C4 | 117.4 |
| O3-C2-C4 | 120.4 |
| C2-C4-C5 | 113.9 |
| C4-C5-O6 | 111.4 |
| C4-C5-C7 | 124.1 |
| O6-C5-C7 | 124.4 |
| C5-C7-C8 | 125.2 |
| C7-C8-C9 | 115.1 |
| C8-C9-O10 | 107.3 |

### CC(=O)C/C(O)=C\CCO

| bond | length (Å) |
| --- | --- |
| C1-C2 | 1.497 |
| C2=O3 | 1.217 |
| C2-C4 | 1.520 |
| C4-C5 | 1.504 |
| C5-O6 | 1.363 |
| C5=C7 | 1.339 |
| C7-C8 | 1.498 |
| C8-C9 | 1.527 |
| C9-O10 | 1.421 |

| angle | value (degrees) |
| --- | --- |
| C1-C2-O3 | 122.5 |
| C1-C2-C4 | 117.3 |
| O3-C2-C4 | 120.2 |
| C2-C4-C5 | 111.4 |
| C4-C5-O6 | 114.9 |
| C4-C5-C7 | 125.4 |
| O6-C5-C7 | 119.7 |
| C5-C7-C8 | 125.7 |
| C7-C8-C9 | 111.5 |
| C8-C9-O10 | 111.6 |